## Geometry and vibrations of Cc1ccc(C2=C[C@H]2[S@](C)=O)cc1, C11H12OS, calculated (gas phase, Å, at the energy minimum)

Frequencies (harmonic, cm-1): 17, 40, 50, 56, 105, 139, 206, 223, 242, 265, 324, 347, 386, 404, 414, 447, 513, 569, 642, 653, 690, 701, 734, 764, 809, 836, 863, 903, 947, 969, 974, 1000, 1005, 1018, 1034, 1042, 1064, 1093, 1131, 1144, 1203, 1226, 1245, 1284, 1318, 1329, 1343, 1418, 1440, 1453, 1473, 1497, 1499, 1546, 1613, 1658, 1815, 3039, 3040, 3056, 3107, 3131, 3143, 3158, 3174, 3174, 3187, 3193, 3294
Zero-point energy: 124.1 kcal/mol
Entropy at 298.15 K (vibrations below 60 cm^-1 counted as 60): 485.8 J/(mol K)
Rotational constants (GHz): 1.895, 0.337, 0.293

25
Cc1ccc(C2=C[C@H]2[S@](C)=O)cc1 C11H12OS
H -1.8040 -0.8664 -4.6230
H -0.5831 1.6418 2.4591
C -0.8333 -1.2262 -4.2797
C -0.6761 -0.9991 -2.8036
C -0.1175 0.1827 -2.3184
H -0.0663 -0.6964 -4.8411
S 1.8037 1.2739 2.3600
C -1.1053 -1.9618 -1.8854
H 1.4624 1.4408 4.7178
C 0.0788 0.7872 2.3118
H 2.6974 2.5802 4.1114
H 0.9694 2.9308 3.8429
C -0.4328 -0.5566 -0.0462
H -1.3199 -2.5012 0.1806
H -0.5509 -1.3090 3.4188
H -1.5318 -2.8880 -2.2480
H -0.7687 -2.2852 -4.5228
C 1.7186 2.1452 3.9279
C -0.3381 -0.6172 2.6271
C -0.9870 -1.7490 -0.5217
C 0.0057 0.4100 -0.9540
H 0.2327 0.9314 -3.0166
C -0.2905 -0.3074 1.3646
H 0.4592 1.3190 -0.5785
O 1.9773 2.3207 1.3169